## Computed reaction enthalpies from bond strengths (isolated molecules, 298.15 K, bond dissociation enthalpies in kcal/mol, ±0.7 kcal/mol)

CC(=O)OC1CCC(=O)C(c2ccccc2)C1 + hydrogen chloride, Cl -> CC(=O)OC1CCC(=O)C(c2cccc(Cl)c2)C1 + hydrogen, [H][H]; broken C-H in CC(=O)OC1CCC(=O)C(c2ccccc2)C1 112.6, Cl-H in hydrogen chloride, Cl 103.0; formed C-Cl in CC(=O)OC1CCC(=O)C(c2cccc(Cl)c2)C1 96.5, H-H in hydrogen, [H][H] 104.1; ΔH 215.6 - 200.6 = 15.0 kcal/mol